Bonds broken and formed (calculated, gas phase, 298.15 K, bond dissociation enthalpies in kJ/mol, ±2 kJ/mol):

CSN1CCOC(N)C1 + hydrogen, [H][H] → methanethiol, CS + NC1CNCCO1
Broken: S-N in CSN1CCOC(N)C1 259.0, H-H in hydrogen, [H][H] 435.4
Formed: S-H in methanethiol, CS 360.3, N-H in NC1CNCCO1 397.5
ΔH = 694.4 - 757.8 = -63.4 kJ/mol

CCNC(=O)NC1CC1 + ammonia, N → NCNC(=O)NC1CC1 + methane, C
Broken: C-C in CCNC(=O)NC1CC1 351.5, N-H in ammonia, N 448.6
Formed: C-N in NCNC(=O)NC1CC1 349.3, C-H in methane, C 438.0
ΔH = 800.1 - 787.3 = 12.8 kJ/mol

COc1cc(Br)on1 + chlorine, ClCl → hydrogen chloride, Cl + ClCOc1cc(Br)on1
Broken: H-C in COc1cc(Br)on1 418.3, Cl-Cl in chlorine, ClCl 242.0
Formed: H-Cl in hydrogen chloride, Cl 431.1, C-Cl in ClCOc1cc(Br)on1 345.2
ΔH = 660.3 - 776.3 = -116.0 kJ/mol